Geometry (computed, gas phase, Å, at the energy minimum):

47
C18H23N3O3
H 2.74 -3.36 3.94
H 2.25 -0.09 2.97
C -0.15 0.16 -0.48
H 1.14 -2.84 -3.22
N -0.42 1.38 -1.24
C -3.17 3.87 -1.08
H -0.50 -3.13 -2.63
H -1.04 4.01 -1.10
O 3.55 -1.13 -0.48
H -5.28 3.49 -1.04
O 1.49 -4.22 -0.49
C -4.11 1.68 -1.13
C 1.59 -1.84 0.74
H -4.97 1.02 -1.15
H -2.74 0.06 -1.27
C 1.30 -0.63 3.01
H 1.65 -2.82 1.21
H 3.60 -1.31 1.53
H 0.60 0.03 3.52
H 0.60 -2.51 3.78
C -3.32 5.30 -1.03
H 1.61 1.74 -1.53
H -0.22 -1.38 1.73
H -0.09 1.10 1.46
C 0.55 -3.43 -2.53
H 1.49 0.92 0.72
H 0.55 2.94 -2.23
C 0.70 2.30 -1.37
C 1.48 -1.86 3.87
H 1.58 -1.57 4.92
C -2.84 1.13 -1.18
C 1.04 -3.27 -1.12
C -4.29 3.06 -1.07
C -1.69 1.94 -1.16
N 0.96 -2.02 -0.55
C 3.04 -1.38 0.59
H -1.10 -0.31 -0.26
H 1.58 -0.36 -1.67
H 0.84 2.94 -0.48
O 2.66 -2.54 3.45
H 0.07 -1.08 -2.19
C -1.88 3.33 -1.12
N -3.44 6.45 -1.00
C 0.66 -0.82 -1.32
H 0.64 -4.48 -2.79
C 0.75 -0.89 1.61
C 0.53 0.43 0.87
SMILES: CC(=O)N1C[C@H](N(C)c2cccc(C#N)c2)C[C@H](CCO)[C@@H]1C=O